Effects of one substituent, calculated (gas phase, 298.15 K, from a machine-learned potential, ±0.5 kcal/mol):

**Bond dissociation enthalpy**

{"substituent": "bromo", "molecule": "Clc1cc(Br)n[nH]1", "product": "Clc1[c]c(Br)n[nH]1 + [H]", "bond_dissociation_enthalpy_kcal_per_mol": 123.0}
{"substituent": "H", "molecule": "Clc1ccn[nH]1", "product": "Clc1[c]cn[nH]1 + [H]", "bond_dissociation_enthalpy_kcal_per_mol": 121.7}
{"substituent": "acetamido", "molecule": "CC(=O)Nc1cc(Cl)[nH]n1", "product": "CC(=O)Nc1[c]c(Cl)[nH]n1 + [H]", "bond_dissociation_enthalpy_kcal_per_mol": 122.8}
{"substituent": "cyano", "molecule": "N#Cc1cc(Cl)[nH]n1", "product": "N#Cc1[c]c(Cl)[nH]n1 + [H]", "bond_dissociation_enthalpy_kcal_per_mol": 123.2}
{"substituent": "isopropyl", "molecule": "CC(C)c1cc(Cl)[nH]n1", "product": "CC(C)c1[c]c(Cl)[nH]n1 + [H]", "bond_dissociation_enthalpy_kcal_per_mol": 121.2}
{"substituent": "ethynyl", "molecule": "C#Cc1cc(Cl)[nH]n1", "product": "C#Cc1[c]c(Cl)[nH]n1 + [H]", "bond_dissociation_enthalpy_kcal_per_mol": 122.5}
{"substituent": "trifluoromethyl", "molecule": "FC(F)(F)c1cc(Cl)[nH]n1", "product": "FC(F)(F)c1[c]c(Cl)[nH]n1 + [H]", "bond_dissociation_enthalpy_kcal_per_mol": 123.0}
{"substituent": "methoxy", "molecule": "COc1cc(Cl)[nH]n1", "product": "COc1[c]c(Cl)[nH]n1 + [H]", "bond_dissociation_enthalpy_kcal_per_mol": 122.9}

**Deprotonation enthalpy**

{"substituent": "methoxycarbonyl", "molecule": "COCOCC(=O)OC", "product": "COCO[CH-]C(=O)OC", "deprotonation_enthalpy_kcal_per_mol": 369.1}
{"substituent": "methylsulfinyl", "molecule": "COCOCS(C)=O", "product": "COCO[CH-]S(C)=O", "deprotonation_enthalpy_kcal_per_mol": 374.9}
{"substituent": "methylsulfonyl", "molecule": "COCOCS(C)(=O)=O", "product": "COCO[CH-]S(C)(=O)=O", "deprotonation_enthalpy_kcal_per_mol": 366.3}
{"substituent": "carbamoyl", "molecule": "COCOCC(N)=O", "product": "COCO[CH-]C(N)=O", "deprotonation_enthalpy_kcal_per_mol": 374.8}
{"substituent": "acetyl", "molecule": "COCOCC(C)=O", "product": "COCO[CH-]C(C)=O", "deprotonation_enthalpy_kcal_per_mol": 362.3}
{"substituent": "cyano", "molecule": "COCOCC#N", "product": "COCO[CH-]C#N", "deprotonation_enthalpy_kcal_per_mol": 371.3}
{"substituent": "nitro", "molecule": "COCOC[N+](=O)[O-]", "product": "COCO[CH-][N+](=O)[O-]", "deprotonation_enthalpy_kcal_per_mol": 356.1}
{"substituent": "formyl", "molecule": "COCOCC=O", "product": "COCO[CH-]C=O", "deprotonation_enthalpy_kcal_per_mol": 359.1}

**Proton affinity**

{"substituent": "cyano", "molecule": "CC(C)(C)c1ccc(C#N)nn1", "product": "CC(C)(C)c1ccc(C#N)[nH+]n1", "proton_affinity_kcal_per_mol": 211.3}
{"substituent": "nitro", "molecule": "CC(C)(C)c1ccc([N+](=O)[O-])nn1", "product": "CC(C)(C)c1ccc([N+](=O)[O-])[nH+]n1", "proton_affinity_kcal_per_mol": 211.5}
{"substituent": "amino", "molecule": "CC(C)(C)c1ccc(N)nn1", "product": "CC(C)(C)c1ccc(N)[nH+]n1", "proton_affinity_kcal_per_mol": 231.7}
{"substituent": "carbamoyl", "molecule": "CC(C)(C)c1ccc(C(N)=O)nn1", "product": "CC(C)(C)c1ccc(C(N)=O)[nH+]n1", "proton_affinity_kcal_per_mol": 220.6}
{"substituent": "tert-butyl", "molecule": "CC(C)(C)c1ccc(C(C)(C)C)nn1", "product": "CC(C)(C)c1ccc(C(C)(C)C)[nH+]n1", "proton_affinity_kcal_per_mol": 233.3}
{"substituent": "methyl", "molecule": "Cc1ccc(C(C)(C)C)nn1", "product": "Cc1ccc(C(C)(C)C)n[nH+]1", "proton_affinity_kcal_per_mol": 229.7}
{"substituent": "mercapto", "molecule": "CC(C)(C)c1ccc(S)nn1", "product": "CC(C)(C)c1ccc(S)[nH+]n1", "proton_affinity_kcal_per_mol": 223.7}
{"substituent": "bromo", "molecule": "CC(C)(C)c1ccc(Br)nn1", "product": "CC(C)(C)c1ccc(Br)[nH+]n1", "proton_affinity_kcal_per_mol": 220.8}